## Binding of pairs of molecules, calculated (isolated molecules, best geometry found, against the relaxed molecules far apart, ±0.4 kJ/mol)

{"pair": "C[S@@](=O)CCl with O", "energy_gained_on_contact_kj_per_mol": 40}
{"pair": "C=CC(=O)CCl with CC(=O)O", "energy_gained_on_contact_kj_per_mol": 19}